# Calculated geometry (isolated molecules, Å, at the energy minimum)

25
C10H12N2O
C -2.8779 -0.0975 -1.0295
C 0.8030 -0.5880 -0.2869
C -0.4878 -0.1588 -0.9471
O 0.8489 -0.1175 1.0630
C 1.0547 -2.8289 0.8274
H 1.6370 -0.1513 -0.8379
H 0.4370 0.8712 -2.5909
C 1.1729 1.1838 1.2312
C -1.7118 0.9031 -2.7063
H 0.0991 1.3868 3.0540
H 0.8803 -2.5453 -1.2435
H 1.0934 -2.3846 1.8103
H 1.7771 0.9004 3.2516
C 0.9222 -2.0816 -0.2651
C -1.7151 -0.4968 -0.3856
H -3.8449 -0.3440 -0.6103
N -2.8955 0.5893 -2.1766
H 1.3920 2.5822 2.8330
C 1.1099 1.5446 2.6821
H -1.7397 1.4638 -3.6320
H 1.6960 2.8546 0.5637
H -1.7633 -1.0621 0.5351
H 1.1297 -3.9034 0.7501
C -0.4917 0.5613 -2.1326
N 1.4746 1.9190 0.2429
SMILES: C=C[C@H](OC(C)=N)c1ccncc1

28
C13H14O
C 0.0142 -0.4087 2.2460
H -0.6889 -0.3082 -4.7933
C -0.4517 -0.3985 -2.6651
C 0.0042 -0.4532 -3.9768
H -1.1519 2.3540 3.3458
O -2.9270 1.1335 1.0608
H -1.7431 -0.2553 3.4331
H 1.6706 -0.6124 0.8768
C 1.7732 -0.8284 -1.8650
H -1.1964 -0.3879 -0.1796
C -1.9815 1.0959 1.8172
C 0.8048 -0.4516 3.3306
H 2.4719 -0.9873 -1.0555
C -1.2639 2.3416 2.2617
H -1.8085 3.2176 1.9247
H -1.4980 -0.2078 -2.4636
C -0.1188 -0.4952 -0.2312
H 1.8752 -0.5739 3.2347
C 0.5910 -0.5177 0.9115
H 0.3973 -0.3731 4.3286
C 1.3475 -0.6948 -4.2359
C -1.4751 -0.2279 2.3746
C 0.4227 -0.5803 -1.5891
H -0.2590 2.3449 1.8380
H 1.7065 -0.7405 -5.2540
H -2.0186 -1.0236 1.8663
H 3.2745 -1.0780 -3.3679
C 2.2290 -0.8834 -3.1734
SMILES: C=C(/C=C/c1ccccc1)CC(C)=O

28
C13H14O
C 0.0629 -0.0136 2.7874
H -3.0375 0.8027 -0.2368
C 1.2896 0.1034 0.7007
H 3.0453 -0.4103 -0.4575
H -2.1950 2.3405 -0.5797
C 1.3672 1.4912 0.8519
H -1.6329 1.2605 0.7182
H -0.4343 -0.6058 3.5431
H 0.6412 -2.8558 -3.3657
O -0.5189 1.1822 -2.0879
H 0.6017 -1.7186 1.5948
H 1.8666 2.0763 0.0916
C 1.4487 -1.2650 -1.4496
H 2.1632 -1.6686 -2.1583
H -2.0327 -1.2994 -1.5019
C -2.0703 1.3043 -0.2808
C -1.0952 -0.9166 -1.0885
C 0.6397 -0.6410 1.6876
C 0.1375 1.3686 2.9216
H 0.8550 3.1943 2.0458
C -0.1742 -2.3988 -2.8221
C 0.7925 2.1194 1.9498
H -1.1801 -2.6368 -3.1379
H -0.3048 1.8559 3.7790
C 0.0577 -1.5622 -1.7989
H -1.1105 -1.1547 -0.0252
C -1.1520 0.5962 -1.2404
C 1.9694 -0.5483 -0.4401
SMILES: C=C(/C=C\c1ccccc1)CC(C)=O

39
C13H15F3N4O3S
F -3.5211 -0.3734 4.8223
F -3.4257 1.6874 4.2399
C 4.1478 -0.2654 0.1651
C -2.6362 -0.4490 0.7970
H 1.5501 -1.4716 -2.7319
C -2.7308 0.5492 4.2698
H -2.0192 -1.3304 0.9755
O -1.8418 0.6137 0.2769
O 3.2432 -0.1918 -1.9686
H 0.0042 -2.1913 -2.2477
H -4.0102 -0.7798 2.4050
C 0.6054 1.1204 -3.0859
C -3.3175 -0.0110 2.0634
H 2.2330 0.2291 1.9585
N 0.1976 0.4450 1.4170
H -3.3997 -0.6950 0.0572
C 0.4711 -1.3769 -2.8040
C 0.3450 0.1254 -0.8124
H -1.9632 0.9714 -2.1674
N 6.2074 0.2166 0.7718
C -1.5332 0.0272 -2.4939
N 5.2661 0.4985 -0.0643
S 5.6878 -0.9851 1.7913
C -0.5072 0.3773 0.2345
H 1.6890 1.1127 -3.0118
C -0.0186 -0.0230 -2.2774
H 0.2311 2.0816 -2.7315
C 2.9761 -0.1419 -0.7831
H 0.1900 -1.4791 -3.8536
H -1.7314 -0.0917 -3.5596
H 0.3320 1.0153 -4.1373
C 1.5043 0.2353 1.1696
H -2.0391 -0.7855 -1.9707
C 1.6598 0.0399 -0.1945
H -3.8451 0.9281 1.9072
H -0.2374 0.5961 2.3113
O -2.2911 0.1830 3.0559
F -1.6771 0.7205 5.0490
N 4.2047 -1.1319 1.1571
SMILES: CC(C)(C)c1c(C(=O)c2nnsn2)c[nH]c1OCCOC(F)(F)F

24
C12H10N2
C -2.5596 0.9152 -0.9858
C -0.1585 0.7552 -0.9103
C -2.5184 1.0061 -2.3714
N 0.2808 -1.6144 1.1236
H 3.5354 -2.4682 0.9723
H -2.4662 1.1291 1.5948
H 0.7644 0.6721 -0.3562
H 3.7517 -0.3247 2.2571
H 1.2632 -3.2267 0.3209
C -1.2939 0.9812 -3.0276
H 0.8378 0.8624 -2.7994
C 0.4107 -0.4691 1.7920
C 1.6375 0.0239 2.2477
C 1.3996 -2.2969 0.8582
H -3.5108 0.9502 -0.4704
H -3.4355 1.1051 -2.9339
C 2.6689 -1.8758 1.2246
H -1.2537 1.0607 -4.1046
C -1.3867 0.7692 -0.2414
H 1.6660 0.9422 2.8152
C -1.5370 0.6973 1.2265
C 2.7839 -0.6859 1.9390
C -0.1167 0.8660 -2.2928
N -0.7628 0.2258 2.1220
SMILES: C(=N/c1ccccn1)/c1ccccc1

25
C7H12ClN3O2
C 0.9986 -2.0820 -0.1927
H 1.8543 0.4839 -1.8816
N 1.9249 -0.3620 -1.3327
O -2.5252 1.0350 2.8271
C -1.9488 1.7259 0.8184
C 1.8981 -1.3584 0.8149
H 2.0808 0.7815 0.4708
C 2.4400 -0.1503 0.0251
C -0.7709 1.0052 -1.2831
H 1.3081 -1.0369 1.6702
O -0.2028 1.4246 -2.2784
H -1.9589 2.7387 -1.0671
H -1.2540 2.3618 1.3616
H 3.5268 -0.1207 0.0053
H 1.5311 -2.8652 -0.7203
H 2.6848 -2.0151 1.1764
Cl -0.4106 -2.8711 0.5669
H -2.8728 1.2245 -1.0169
H -0.9932 -0.4887 0.0878
C 0.6381 -0.9930 -1.1993
H 0.3114 -1.3846 -2.1614
N -0.3986 -0.1277 -0.6426
C -1.9676 1.7255 -0.6725
H -3.1699 0.4164 3.1782
N -2.7237 0.9329 1.4457
SMILES: O=C(C/C=N/O)N[C@H]1NCC[C@H]1Cl